## Calculated geometry (gas phase, Å, at the energy minimum)

24
C9H11N3O
N -3.4651 0.7226 -1.1267
H -1.6543 -1.9345 -0.1276
C 0.4876 -1.2700 1.6830
N -0.0210 -2.0178 2.4049
H 1.2951 0.0871 -1.3021
C -3.1448 -0.4906 -0.6685
N 0.9825 1.0738 1.1965
C -0.7853 -0.0897 -0.8349
C -1.8397 -0.9388 -0.5064
H 1.1511 1.1699 2.1904
H 2.8770 -1.6061 0.4726
H 0.0332 1.3792 1.0207
C 0.6476 -0.5028 -0.6560
H 3.0002 -0.5431 1.8822
C 1.1650 -0.3128 0.7810
H 0.7722 -1.5534 -0.9197
C -2.4512 1.5304 -1.4423
H -0.3369 1.8750 -1.5981
H -2.7213 2.5090 -1.8178
O 3.3822 0.3004 0.0266
C 2.6758 -0.6006 0.8376
C -1.1129 1.1756 -1.3164
H 3.0385 1.1753 0.2403
H -3.9753 -1.1382 -0.4195
SMILES: N#C[C@@](N)(CO)Cc1ccncc1

24
C9H12ClOP
C 1.0640 0.6258 -3.1627
H -1.0739 1.1794 0.8229
C -0.9826 0.8012 1.8433
C -0.1934 0.2083 -2.7487
H 1.1766 0.7549 1.8368
H -1.0510 0.3692 -3.3850
C 2.1850 0.4288 -2.3674
H 2.9078 -0.3363 -0.5084
H -3.0818 0.6313 2.2456
Cl 1.2391 1.4068 -4.6971
C 0.7827 -0.6222 -0.6896
H -0.9791 1.6718 2.5040
H 3.1542 0.7586 -2.7113
C -2.2181 -0.0261 2.1664
H 1.8973 -1.6755 1.2128
C -0.3265 -0.4213 -1.5166
H -2.0936 -0.5241 3.1338
P 0.5385 -1.4214 0.9298
H -1.9061 -1.6823 1.1873
H -1.3054 -0.7488 -1.1907
C 0.3483 0.0695 2.0197
O -2.5529 -0.9700 1.1581
C 2.0358 -0.1897 -1.1322
H 0.4353 -0.2879 3.0494
SMILES: OCCC[P@@H]c1ccc(Cl)cc1

26
C10H9N3O3S
H 0.9584 -2.5828 -2.0346
C 0.2372 1.7098 1.8279
N 3.3129 1.3451 -0.1041
O 3.2212 -0.4584 1.5585
C -1.7764 0.8817 0.7997
H 4.1047 0.7786 -0.3746
H -3.6941 -0.2893 -0.5497
O -3.1287 -2.6237 -2.6798
C 1.1115 -1.0370 -0.5727
C 0.9933 0.8261 1.1018
H 3.5179 2.3341 -0.1284
N -3.7722 -1.7134 -1.9062
N -0.9061 -1.8119 -1.6041
H -2.1637 -2.5549 -2.4794
O 2.9902 1.8993 2.3204
S 2.7428 0.8717 1.3625
H -2.8485 0.9231 0.6957
C 0.3888 -0.0895 0.1906
H 0.7301 2.3838 2.5123
H -1.7486 2.4305 2.2586
H 2.1781 -1.1382 -0.4641
C -1.1629 1.7329 1.6784
C -1.0211 -0.0444 0.0363
C -1.6257 -0.9528 -0.8978
C -3.0740 -0.9696 -1.1108
C 0.4350 -1.8509 -1.4363
SMILES: NS(=O)(=O)c1cccc2c(/C=N\O)nccc12

30
C12H13NO4
H -2.5408 3.4207 -1.3083
C 0.6446 -2.4460 0.3793
C -1.0417 -0.7935 1.3280
C -0.3246 1.3567 0.2447
C 2.9564 -2.2892 0.6037
H 1.4187 2.3217 -2.5129
N -0.8076 4.4389 -4.1489
O 1.6955 -1.6303 0.3965
O -0.9403 -1.4911 2.5533
H 3.1391 -3.0031 -0.1941
H 2.9517 -2.8060 1.5588
H -0.5909 1.0028 2.3360
C 0.6050 2.2474 -1.8062
O 0.7144 -3.6457 0.4878
C -1.4987 2.0731 0.0019
H -1.4991 -2.2706 2.4769
H 1.6316 0.8973 -0.4981
C 0.7215 1.4543 -0.6729
H -2.0835 -0.5124 1.1373
H -2.3154 2.0142 0.7095
C -1.6315 2.8666 -1.1272
O -1.6953 -2.6951 0.0916
C -0.5751 2.9548 -2.0360
H -1.2542 -3.5547 0.0892
C -0.2132 0.4765 1.4588
C -0.7035 3.7756 -3.2052
H 3.6993 -1.5006 0.5950
H 0.8250 0.2177 1.6512
H -0.6133 -1.1541 -0.7603
C -0.6745 -1.7258 0.1705
SMILES: COC(=O)[C@@H](O)[C@@H](O)Cc1ccc(C#N)cc1

46
C14H25N3O3S
H -4.2957 -2.0263 -0.9427
H 1.8730 1.7955 -1.0413
H 4.3531 -0.9438 -1.2880
N 3.3157 -0.4041 1.0861
H 2.3620 -1.8425 -2.4925
H 3.0586 2.1040 0.2401
H -3.6034 0.2916 2.0242
C 5.0068 -0.5399 2.8245
C 2.2357 1.4623 -0.0678
C -3.7696 -1.3421 -0.2818
H 1.7008 -0.2003 -2.6535
O 5.0731 1.0066 0.9994
C -1.9436 0.1200 -0.1563
N -2.6503 -0.7649 -1.0431
H -1.5851 1.9355 1.9309
C -4.7165 -0.2747 0.2543
C -3.9803 0.7596 1.1097
C 3.5530 -0.2289 -1.4568
H -5.1939 0.2297 -0.5880
O -0.8429 0.7575 -0.7854
H 4.9978 0.2129 3.6099
H -3.2047 1.7140 -0.6400
C 2.2681 -0.8739 -2.0073
C 2.7375 0.0270 -0.1698
H -2.0435 3.2503 0.8460
O -2.4663 -2.5089 -2.6051
H 6.0386 -0.8419 2.6636
C 4.4858 0.0909 1.5571
C -1.7749 2.1979 0.8881
C -0.5281 1.8979 0.0246
N 1.7342 -0.9437 -0.6217
H -1.5689 -0.4269 0.7334
H -2.7250 -1.8556 -3.2601
C -1.8006 -1.8120 -1.5834
H 2.9281 -1.2489 1.4681
H -0.2811 2.7001 -0.6673
C -2.8200 1.2719 0.2832
H -3.3767 -1.9347 0.5615
S 0.8821 1.6360 1.1270
H 0.7874 -0.5915 -0.5256
H 4.4199 -1.3971 3.1464
H -1.5433 -2.5665 -0.8297
H -0.8861 -1.3434 -1.9472
H 3.9422 0.6489 -1.9632
H -5.5024 -0.7636 0.8307
H -4.6506 1.5657 1.4088
SMILES: CC(=O)N[C@@]1(CS[C@@H]2C[C@@H]3CCCN(CO)[C@H]3O2)CCN1

46
C14H25N3O3S
H -0.8671 0.2792 -1.8327
H 2.9738 -2.8298 -1.3661
H 1.1408 3.6762 1.6566
C 0.5120 -2.5053 0.8667
N -0.8528 1.2923 -1.8062
S -1.8816 -0.3048 1.2205
H 1.5288 -4.3537 0.4464
N -0.5927 2.4334 0.2826
C -1.5512 1.8571 -0.6320
H -1.1576 -3.8127 0.4096
C 1.7950 0.0539 -0.1112
O -2.1331 3.5089 1.5340
O 1.9227 1.1721 -0.9603
C -0.9607 3.2517 1.2951
H 0.1707 3.2894 3.0875
C 0.1688 3.8043 2.1281
H 2.6491 0.1054 0.5650
C -2.5460 0.9298 0.0765
H -1.3721 -2.9328 1.9345
H 3.1175 -1.9931 1.5675
H -1.8429 3.8367 -1.5374
H 3.8032 -3.4373 0.8476
H -2.4908 -1.9657 -0.3905
H -2.5622 1.3138 -3.1302
C -1.7917 1.9755 -2.7322
H 0.8789 0.1411 0.4792
H 0.7364 -2.9162 -1.2230
H 1.1298 1.1998 -1.5249
H -3.3635 2.9248 -1.4245
H -1.2980 2.4839 -3.5568
C 2.9554 -2.0663 -0.5843
H -3.1686 0.4282 -0.6677
O -0.5984 -1.4005 -0.8875
H 0.3814 2.3271 0.0375
H 0.6640 -1.6404 1.5183
C 0.6322 -2.0377 -0.5727
C -1.5631 -1.7116 0.1192
C -2.2897 2.8475 -1.5672
C 2.9573 -2.7504 0.7952
H 3.8494 -1.4575 -0.7076
H -0.0179 4.8585 2.3130
H 1.6534 -3.8602 2.1321
C -0.9618 -2.8723 0.9290
H -3.1853 1.5586 0.6938
C 1.6436 -3.4890 1.1069
N 1.7846 -1.2117 -0.8275
SMILES: CC(=O)N[C@@]1(CS[C@@H]2C[C@H]3CCCN(CO)[C@@H]3O2)CCN1